Conformers (calculated, gas phase, atoms numbered as in the SMILES, hydrogens last, machine-learned potential, ±0.004 eV)

OCc1cc(Br)cc(CO[C@@H]2CCC[C@H]2Cl)c1:

| conformer | shape | ΔE (eV) |
| --- | --- | --- |
| 1 | H18-O1-C2-C3 -59°; O1-C2-C3-C4 135°; C7-C8-C9-O10 53°; C8-C9-O10-C11 66°; C9-O10-C11-C12 -167° | 0.000 |
| 2 | H18-O1-C2-C3 60°; O1-C2-C3-C4 36°; C7-C8-C9-O10 54°; C8-C9-O10-C11 68°; C9-O10-C11-C12 -173° | 0.002 |
| 3 | H18-O1-C2-C3 -57°; O1-C2-C3-C4 -91°; C7-C8-C9-O10 144°; C8-C9-O10-C11 -69°; C9-O10-C11-C12 -83° | 0.005 |
| 4 | H18-O1-C2-C3 179°; O1-C2-C3-C4 175°; C7-C8-C9-O10 49°; C8-C9-O10-C11 -172°; C9-O10-C11-C12 -161° | 0.052 |
| 5 | H18-O1-C2-C3 -172°; O1-C2-C3-C4 15°; C7-C8-C9-O10 -154°; C8-C9-O10-C11 179°; C9-O10-C11-C12 -82° | 0.056 |

OCc1cc(C#Cc2cccc3nncnc23)c[nH]1:

| conformer | shape | ΔE (eV) |
| --- | --- | --- |
| 1 | H20-O1-C2-C3 60°; O1-C2-C3-C4 -132° | 0.000 |
| 2 | H20-O1-C2-C3 -60°; O1-C2-C3-C4 129° | 0.003 |
| 3 | H20-O1-C2-C3 -171°; O1-C2-C3-C4 -146° | 0.044 |
| 4 | H20-O1-C2-C3 -170°; O1-C2-C3-C4 -147° | 0.047 |
| 5 | H20-O1-C2-C3 172°; O1-C2-C3-C4 148° | 0.047 |

OCc1cc(C(F)(F)F)nnc1C(F)(F)F:

| conformer | shape | ΔE (eV) |
| --- | --- | --- |
| 1 | H17-O1-C2-C3 -179°; O1-C2-C3-C4 -10°; C4-C5-C6-F7 -4°; N11-C12-C13-F14 114° | 0.000 |
| 2 | H17-O1-C2-C3 88°; O1-C2-C3-C4 119°; C4-C5-C6-F7 120°; N11-C12-C13-F14 150° | 0.097 |
| 3 | H17-O1-C2-C3 88°; O1-C2-C3-C4 120°; C4-C5-C6-F7 55°; N11-C12-C13-F14 150° | 0.117 |
| 4 | H17-O1-C2-C3 -65°; O1-C2-C3-C4 122°; C4-C5-C6-F7 120°; N11-C12-C13-F14 -92° | 0.138 |

OCc1cc(/C=N/O)cnc1CO:

| conformer | shape | ΔE (eV) |
| --- | --- | --- |
| 1 | H14-O1-C2-C3 -58°; O1-C2-C3-C4 113°; C4-C5-C6-N7 0°; C6-N7-O8-H19 -180°; N10-C11-C12-O13 5°; hydrogen bond O13-H···N10 1.98 Å | 0.000 |
| 2 | H14-O1-C2-C3 -179°; O1-C2-C3-C4 1°; C4-C5-C6-N7 0°; C6-N7-O8-H19 180°; N10-C11-C12-O13 0°; hydrogen bond O13-H···N10 1.97 Å | 0.007 |
| 3 | H14-O1-C2-C3 173°; O1-C2-C3-C4 117°; C4-C5-C6-N7 1°; C6-N7-O8-H19 180°; N10-C11-C12-O13 14°; hydrogen bond O13-H···N10 1.99 Å | 0.029 |
| 4 | H14-O1-C2-C3 64°; O1-C2-C3-C4 94°; C4-C5-C6-N7 1°; C6-N7-O8-H19 180°; N10-C11-C12-O13 -121°; hydrogen bond O1-H···O13 1.99 Å | 0.037 |

OCc1cc(/C=N\O)cnc1CO:

| conformer | shape | ΔE (eV) |
| --- | --- | --- |
| 1 | H14-O1-C2-C3 -60°; O1-C2-C3-C4 -104°; C4-C5-C6-N7 -1°; C6-N7-O8-H19 180°; N10-C11-C12-O13 108°; hydrogen bond O1-H···O13 1.96 Å | 0.000 |
| 2 | H14-O1-C2-C3 -60°; O1-C2-C3-C4 114°; C4-C5-C6-N7 -1°; C6-N7-O8-H19 180°; N10-C11-C12-O13 6°; hydrogen bond O13-H···N10 1.98 Å | 0.010 |
| 3 | H14-O1-C2-C3 -60°; O1-C2-C3-C4 -103°; C4-C5-C6-N7 -180°; C6-N7-O8-H19 180°; N10-C11-C12-O13 109°; hydrogen bond O1-H···O13 1.95 Å | 0.020 |
| 4 | H14-O1-C2-C3 -59°; O1-C2-C3-C4 116°; C4-C5-C6-N7 -179°; C6-N7-O8-H19 180°; N10-C11-C12-O13 6°; hydrogen bond O13-H···N10 1.97 Å | 0.042 |

OCc1cc(CO)c2c(n1)OC[C@@](O)(OC(F)(F)F)C2:

| conformer | shape | ΔE (eV) |
| --- | --- | --- |
| 1 | H21-O1-C2-C3 -2°; O1-C2-C3-C4 -179°; C4-C5-C6-O7 123°; C5-C6-O7-H27 -64°; C12-C13-O14-H30 -171°; hydrogen bond O1-H···N10 1.98 Å | 0.000 |
| 2 | H21-O1-C2-C3 -1°; O1-C2-C3-C4 -179°; C4-C5-C6-O7 -5°; C5-C6-O7-H27 178°; C12-C13-O14-H30 41°; hydrogen bond O1-H···N10 1.98 Å | 0.036 |
| 3 | H21-O1-C2-C3 1°; O1-C2-C3-C4 179°; C4-C5-C6-O7 -4°; C5-C6-O7-H27 177°; C12-C13-O14-H30 43°; hydrogen bond O1-H···N10 1.98 Å | 0.045 |
| 4 | H21-O1-C2-C3 -1°; O1-C2-C3-C4 -180°; C4-C5-C6-O7 4°; C5-C6-O7-H27 -176°; C12-C13-O14-H30 61°; hydrogen bond O1-H···N10 1.98 Å | 0.050 |
| 5 | H21-O1-C2-C3 0°; O1-C2-C3-C4 179°; C4-C5-C6-O7 -113°; C5-C6-O7-H27 57°; C12-C13-O14-H30 -172°; hydrogen bond O1-H···N10 1.98 Å | 0.061 |